**Computed reaction enthalpies from bond strengths (isolated molecules, 298.15 K, bond dissociation enthalpies in kJ/mol, from a machine-learned potential, ±2 kJ/mol)**

CC(=O)NC(=S)Nc1cccs1 + F -> CF + O=CNC(=S)Nc1cccs1; broken C-C in CC(=O)NC(=S)Nc1cccs1 383.6, F-H in F 570.3; formed C-F in CF 461.5, C-H in O=CNC(=S)Nc1cccs1 403.2; ΔH 953.9 - 864.7 = 89.2 kJ/mol